## Acidities, calculated (gas phase, 298.15 K, ±2 kJ/mol)

### C#CCC(O)C(O)c1ccc(F)cc1

ion formed                  atom  deprotonation enthalpy (kJ/mol)
C#CCC(O)C([O-])c1ccc(F)cc1  O     1470
C#CCC([O-])C(O)c1ccc(F)cc1  O     1470
[C-]#CCC(O)C(O)c1ccc(F)cc1  C     1517

### C#CCCC(O)C(O)C(F)F

ion formed             atom  deprotonation enthalpy (kJ/mol)
C#CCCC(O)C([O-])C(F)F  O     1457
C#CCCC([O-])C(O)C(F)F  O     1466
[C-]#CCCC(O)C(O)C(F)F  C     1535

### C#CCCC(O)C(O)C1CO1

ion formed             atom  deprotonation enthalpy (kJ/mol)
C#CCCC([O-])C(O)C1CO1  O     1487
C#CCCC(O)C([O-])C1CO1  O     1494
[C-]#CCCC(O)C(O)C1CO1  C     1535